Calculated bonds broken and formed (gas phase, 298.15 K, bond dissociation enthalpies in kJ/mol, machine-learned potential, ±2 kJ/mol)

CC(=O)OCC=CC(=O)CC(C)C + water (O) -> acetic acid (CC(=O)O) + CC(C)CC(=O)C=CCO
Broken: C-O in CC(=O)OCC=CC(=O)CC(C)C 417.0, O-H in water (O) 496.4
Formed: C-O in acetic acid (CC(=O)O) 457.5, O-H in CC(C)CC(=O)C=CCO 440.8
ΔH = 913.4 - 898.3 = 15.1 kJ/mol